**Conformers (computed, gas phase, atoms numbered as in the SMILES, hydrogens last, machine-learned potential, ±0.4 kJ/mol)**

NC(=O)/C=C\c1ccco1

| conformer | shape | relative energy (kJ/mol) |
| --- | --- | --- |
| 1 | H11-N1-C2-O3 175°; N1-C2-C4-C5 179°; C4-C5-C6-C7 1° | 0.0 |
| 2 | H11-N1-C2-O3 -179°; N1-C2-C4-C5 -1°; C4-C5-C6-C7 -180° | 7.5 |
| 3 | H11-N1-C2-O3 173°; N1-C2-C4-C5 -35°; C4-C5-C6-C7 -22° | 10.3 |
| 4 | H11-N1-C2-O3 -172°; N1-C2-C4-C5 -51°; C4-C5-C6-C7 -21° | 10.3 |

CC(=O)ON1CC[C@H](C=O)C1

| conformer | shape | relative energy (kJ/mol) |
| --- | --- | --- |
| 1 | C1-C2-O4-N5 174°; C2-O4-N5-C6 -168°; C7-C8-C9-O10 14° | 0.0 |
| 2 | C1-C2-O4-N5 -176°; C2-O4-N5-C6 -86°; C7-C8-C9-O10 154° | 4.2 |
| 3 | C1-C2-O4-N5 176°; C2-O4-N5-C6 -166°; C7-C8-C9-O10 3° | 4.3 |
| 4 | C1-C2-O4-N5 177°; C2-O4-N5-C6 84°; C7-C8-C9-O10 116° | 5.0 |
| 5 | C1-C2-O4-N5 0°; C2-O4-N5-C6 -125°; C7-C8-C9-O10 127° | 8.4 |